Dissociation curves (computed, isolated molecules, molecules kept rigid in the shapes that they have in contact, zero with the same shapes far apart, ±0.004 eV):

CC(=O)O (acetic acid) and O=c1cc[nH]c(=O)[nH]1 (uracil), H···O

distance (Å): interaction energy (eV)
1.28: -0.192
1.48: -0.745
1.68: -0.858
1.88: -0.800
2.08: -0.686
2.38: -0.512
2.68: -0.372
3.18: -0.221
3.68: -0.138
4.68: -0.062
5.68: -0.032
7.68: -0.012

C=CN(C)CBr and CN (methylamine), Br···N

3.17: -0.184
3.37: -0.253
3.57: -0.269
3.77: -0.259
3.97: -0.235
4.27: -0.193
4.57: -0.152
5.07: -0.098
5.57: -0.062
6.57: -0.026
7.57: -0.013
9.57: -0.004

O=C/C=C/C=O and CS (methanethiol), H···S

2.36: -0.091
2.56: -0.161
2.76: -0.176
2.96: -0.167
3.16: -0.147
3.46: -0.115
3.76: -0.088
4.26: -0.056
4.76: -0.036
5.76: -0.017
6.76: -0.008
8.76: -0.003

CSCCCl and Fc1ccccc1 (fluorobenzene), S···C

3.25: -0.091
3.45: -0.184
3.65: -0.206
3.85: -0.195
4.05: -0.171
4.35: -0.132
4.65: -0.098
5.15: -0.058
5.65: -0.034
6.65: -0.013
7.65: -0.006
9.65: -0.001

O=C(CO)CF and CC(N)=O (acetamide), C···O

2.42: -0.223
2.62: -0.364
2.82: -0.397
3.02: -0.377
3.22: -0.336
3.52: -0.266
3.82: -0.204
4.32: -0.130
4.82: -0.085
5.82: -0.039
6.82: -0.021
8.82: -0.008

C[SiH2][S@@](C)=O and NC=O (formamide), O···H

1.44: -0.199
1.64: -0.479
1.84: -0.538
2.04: -0.505
2.24: -0.440
2.54: -0.337
2.84: -0.252
3.34: -0.157
3.84: -0.101
4.84: -0.047
5.84: -0.025
7.84: -0.010